Computed conformers (isolated molecules, atoms numbered as in the SMILES, hydrogens last, ±0.1 kcal/mol):

N#CCC[C@@H](Br)c1ccccc1

conformer: shape | relative energy (kcal/mol)
1: C2-C3-C4-C5 -57°; C3-C4-C5-Br6 180°; C4-C5-C7-C8 115° | 0.00
2: C2-C3-C4-C5 59°; C3-C4-C5-Br6 63°; C4-C5-C7-C8 119° | 0.23
3: C2-C3-C4-C5 175°; C3-C4-C5-Br6 62°; C4-C5-C7-C8 -57° | 1.08
4: C2-C3-C4-C5 -178°; C3-C4-C5-Br6 177°; C4-C5-C7-C8 127° | 1.20
5: C2-C3-C4-C5 77°; C3-C4-C5-Br6 172°; C4-C5-C7-C8 117° | 2.38

NCCC(=O)c1cccc(C(=O)O)c1

1: H15-N1-C2-C3 169°; N1-C2-C3-C4 67°; C2-C3-C4-O5 3°; C3-C4-C6-C7 180°; C9-C10-C11-O12 179° | 0.00
2: H15-N1-C2-C3 -74°; N1-C2-C3-C4 67°; C2-C3-C4-O5 3°; C3-C4-C6-C7 1°; C9-C10-C11-O12 1° | 0.48
3: H15-N1-C2-C3 169°; N1-C2-C3-C4 67°; C2-C3-C4-O5 3°; C3-C4-C6-C7 1°; C9-C10-C11-O12 -180° | 0.89
4: H15-N1-C2-C3 61°; N1-C2-C3-C4 -66°; C2-C3-C4-O5 -3°; C3-C4-C6-C7 179°; C9-C10-C11-O12 -2° | 0.94
5: H15-N1-C2-C3 174°; N1-C2-C3-C4 -176°; C2-C3-C4-O5 0°; C3-C4-C6-C7 -180°; C9-C10-C11-O12 -179° | 1.58

C[Si](C)(C)[C@@]1(CCCc2cccnc2)CCCCOC1

1: C1-Si2-C5-C6 85°; Si2-C5-C6-C7 -58°; C5-C6-C7-C8 -180°; C6-C7-C8-C9 -64°; C7-C8-C9-C10 102° | 0.00
2: C1-Si2-C5-C6 50°; Si2-C5-C6-C7 168°; C5-C6-C7-C8 -179°; C6-C7-C8-C9 64°; C7-C8-C9-C10 73° | 0.05
3: C1-Si2-C5-C6 76°; Si2-C5-C6-C7 -166°; C5-C6-C7-C8 -174°; C6-C7-C8-C9 -63°; C7-C8-C9-C10 97° | 0.11
4: C1-Si2-C5-C6 -42°; Si2-C5-C6-C7 -165°; C5-C6-C7-C8 -173°; C6-C7-C8-C9 -178°; C7-C8-C9-C10 77° | 0.28
5: C1-Si2-C5-C6 60°; Si2-C5-C6-C7 -73°; C5-C6-C7-C8 -176°; C6-C7-C8-C9 64°; C7-C8-C9-C10 -105° | 0.95

C[C@@H](CCc1ccccc1)OC(=O)CP(C)C

1: C1-C2-C3-C4 180°; C2-C3-C4-C5 58°; C3-C4-C5-C6 -110°; C1-C2-O11-C12 82°; C2-O11-C12-O13 -1° | 0.00
2: C1-C2-C3-C4 -69°; C2-C3-C4-C5 -59°; C3-C4-C5-C6 111°; C1-C2-O11-C12 84°; C2-O11-C12-O13 -4° | 1.13
3: C1-C2-C3-C4 -165°; C2-C3-C4-C5 -61°; C3-C4-C5-C6 106°; C1-C2-O11-C12 92°; C2-O11-C12-O13 -2° | 1.44
4: C1-C2-C3-C4 48°; C2-C3-C4-C5 63°; C3-C4-C5-C6 56°; C1-C2-O11-C12 83°; C2-O11-C12-O13 -1° | 1.65
5: C1-C2-C3-C4 58°; C2-C3-C4-C5 172°; C3-C4-C5-C6 98°; C1-C2-O11-C12 155°; C2-O11-C12-O13 1° | 1.70

O=C(CCSc1nonc1[N+](=O)[O-])c1ccccc1

1: O1-C2-C3-C4 2°; C2-C3-C4-S5 -176°; C3-C4-S5-C6 -75°; C4-S5-C6-N7 0°; N9-C10-N11-O12 179° | 0.00
2: O1-C2-C3-C4 73°; C2-C3-C4-S5 43°; C3-C4-S5-C6 60°; C4-S5-C6-N7 19°; N9-C10-N11-O12 166° | 0.17
3: O1-C2-C3-C4 94°; C2-C3-C4-S5 -174°; C3-C4-S5-C6 -76°; C4-S5-C6-N7 0°; N9-C10-N11-O12 0° | 0.50
4: O1-C2-C3-C4 64°; C2-C3-C4-S5 55°; C3-C4-S5-C6 69°; C4-S5-C6-N7 6°; N9-C10-N11-O12 174° | 0.70
5: O1-C2-C3-C4 -1°; C2-C3-C4-S5 -180°; C3-C4-S5-C6 179°; C4-S5-C6-N7 0°; N9-C10-N11-O12 180° | 0.97

CCN1CS[C@@H]2CC[C@@H]3CC[C@@H](OC(F)(F)F)[C@@H](OC)C[C@]32C1

1: C1-C2-N3-C4 -71°; C11-C12-O13-C14 -98°; C12-O13-C14-F15 59°; C12-C18-O19-C20 -164°; C2 on N3 equatorial; C7 on C6 axial; C21 on C22 axial; C9 on C22 equatorial | 0.00
2: C1-C2-N3-C4 76°; C11-C12-O13-C14 -101°; C12-O13-C14-F15 178°; C12-C18-O19-C20 -74°; C2 on N3 axial; C7 on C6 axial; C21 on C22 axial; C9 on C22 equatorial | 0.41
3: C1-C2-N3-C4 75°; C11-C12-O13-C14 -97°; C12-O13-C14-F15 -63°; C12-C18-O19-C20 -158°; C2 on N3 axial; C7 on C6 axial; C21 on C22 axial; C9 on C22 equatorial | 0.43
4: C1-C2-N3-C4 156°; C11-C12-O13-C14 -95°; C12-O13-C14-F15 177°; C12-C18-O19-C20 -158°; C2 on N3 axial; C7 on C6 axial; C21 on C22 axial; C9 on C22 equatorial | 1.11
5: C1-C2-N3-C4 74°; C11-C12-O13-C14 -119°; C12-O13-C14-F15 61°; C12-C18-O19-C20 -75°; C2 on N3 axial; C7 on C6 axial; C21 on C22 axial; C9 on C22 equatorial | 1.18